**Computed tautomers (gas phase, 298.15 K, ±0.014 to 0.03 eV)**

{"tautomer_a": "COC1=C(O)CCC(c2ccccc2)C1", "tautomer_b": "COC1CC(c2ccccc2)CCC1=O", "delta_h_a_to_b_ev": -0.288, "delta_g_a_to_b_ev": -0.287, "b_at_equilibrium": ">99"}
{"tautomer_a": "COC1CC(c2ccccc2)CC=C1O", "tautomer_b": "COC1CC(c2ccccc2)CCC1=O", "delta_h_a_to_b_ev": -0.362, "delta_g_a_to_b_ev": -0.367, "b_at_equilibrium": ">99"}
{"tautomer_a": "NC(O)=CC(=S)OCc1ccco1", "tautomer_b": "NC(=O)CC(=S)OCc1ccco1", "delta_h_a_to_b_ev": -0.180, "delta_g_a_to_b_ev": -0.218, "b_at_equilibrium": ">99"}
{"tautomer_a": "N=C(O)C=C(S)OCc1ccco1", "tautomer_b": "NC(=O)CC(=S)OCc1ccco1", "delta_h_a_to_b_ev": -1.104, "delta_g_a_to_b_ev": -1.085, "b_at_equilibrium": ">99"}
{"tautomer_a": "NC(=O)C=C(S)OCc1ccco1", "tautomer_b": "NC(=O)CC(=S)OCc1ccco1", "delta_h_a_to_b_ev": -0.369, "delta_g_a_to_b_ev": -0.383, "b_at_equilibrium": ">99"}
{"tautomer_a": "N=C(O)CC(=S)OCc1ccco1", "tautomer_b": "NC(=O)CC(=S)OCc1ccco1", "delta_h_a_to_b_ev": -0.532, "delta_g_a_to_b_ev": -0.546, "b_at_equilibrium": ">99"}
{"tautomer_a": "C=C(O)OCC=CC(=O)CC", "tautomer_b": "CCC(=O)C=CCOC(C)=O", "delta_h_a_to_b_ev": -1.131, "delta_g_a_to_b_ev": -1.175, "b_at_equilibrium": ">99"}
{"tautomer_a": "C=C(O)OCC=CC(O)=CC", "tautomer_b": "CCC(=O)C=CCOC(C)=O", "delta_h_a_to_b_ev": -1.560, "delta_g_a_to_b_ev": -1.600, "b_at_equilibrium": ">99"}
{"tautomer_a": "CC=C(O)C=CCOC(C)=O", "tautomer_b": "CCC(=O)C=CCOC(C)=O", "delta_h_a_to_b_ev": -0.389, "delta_g_a_to_b_ev": -0.379, "b_at_equilibrium": ">99"}
{"tautomer_a": "C=C(O)Oc1cccc(C(O)=NCC=O)c1", "tautomer_b": "CC(=O)Oc1cccc(C(=O)NCC=O)c1", "delta_h_a_to_b_ev": -1.677, "delta_g_a_to_b_ev": -1.724, "b_at_equilibrium": ">99"}
{"tautomer_a": "C=C(O)Oc1cccc(C(=O)NC=CO)c1", "tautomer_b": "CC(=O)Oc1cccc(C(=O)NCC=O)c1", "delta_h_a_to_b_ev": -1.265, "delta_g_a_to_b_ev": -1.325, "b_at_equilibrium": ">99"}
{"tautomer_a": "CC(=O)Oc1cccc(C(O)=NC=CO)c1", "tautomer_b": "CC(=O)Oc1cccc(C(=O)NCC=O)c1", "delta_h_a_to_b_ev": -0.676, "delta_g_a_to_b_ev": -0.692, "b_at_equilibrium": ">99"}
{"tautomer_a": "CC(=O)Oc1cccc(C(=O)NC=CO)c1", "tautomer_b": "CC(=O)Oc1cccc(C(=O)NCC=O)c1", "delta_h_a_to_b_ev": -0.159, "delta_g_a_to_b_ev": -0.196, "b_at_equilibrium": ">99"}
{"tautomer_a": "C=C(O)OC(O)=C[Si](C)(C)C", "tautomer_b": "CC(=O)OC(=O)C[Si](C)(C)C", "delta_h_a_to_b_ev": -1.824, "delta_g_a_to_b_ev": -1.839, "b_at_equilibrium": ">99"}
{"tautomer_a": "CC(=O)OC(O)=C[Si](C)(C)C", "tautomer_b": "CC(=O)OC(=O)C[Si](C)(C)C", "delta_h_a_to_b_ev": -0.717, "delta_g_a_to_b_ev": -0.713, "b_at_equilibrium": ">99"}
{"tautomer_a": "C=C(O)OC(=O)C[Si](C)(C)C", "tautomer_b": "CC(=O)OC(=O)C[Si](C)(C)C", "delta_h_a_to_b_ev": -0.747, "delta_g_a_to_b_ev": -0.777, "b_at_equilibrium": ">99"}
{"tautomer_a": "NC(C=O)C(O)=NCCl", "tautomer_b": "NC(C=O)C(=O)NCCl", "delta_h_a_to_b_ev": -0.616, "delta_g_a_to_b_ev": -0.619, "b_at_equilibrium": ">99"}
{"tautomer_a": "NC(=CO)C(=O)NCCl", "tautomer_b": "NC(C=O)C(=O)NCCl", "delta_h_a_to_b_ev": 0.038, "delta_g_a_to_b_ev": 0.017, "b_at_equilibrium": 34}
{"tautomer_a": "N=C(CO)C(O)=NCCl", "tautomer_b": "NC(C=O)C(=O)NCCl", "delta_h_a_to_b_ev": -0.716, "delta_g_a_to_b_ev": -0.708, "b_at_equilibrium": ">99"}
{"tautomer_a": "NC(=CO)C(O)=NCCl", "tautomer_b": "NC(C=O)C(=O)NCCl", "delta_h_a_to_b_ev": -0.660, "delta_g_a_to_b_ev": -0.662, "b_at_equilibrium": ">99"}
{"tautomer_a": "COCOC(O)=CN", "tautomer_b": "COCOC(=O)CN", "delta_h_a_to_b_ev": -1.007, "delta_g_a_to_b_ev": -1.056, "b_at_equilibrium": ">99"}
{"tautomer_a": "COCOC(O)C=N", "tautomer_b": "COCOC(=O)CN", "delta_h_a_to_b_ev": -0.857, "delta_g_a_to_b_ev": -0.916, "b_at_equilibrium": ">99"}
{"tautomer_a": "CC(C#N)C=CO", "tautomer_b": "CC(C#N)CC=O", "delta_h_a_to_b_ev": -0.378, "delta_g_a_to_b_ev": -0.391, "b_at_equilibrium": ">99"}